# Proton affinities, computed (gas phase, 298.15 K, ±0.5 kcal/mol)

## CCc1nc(S)cs1

| ion formed | atom | proton affinity (kcal/mol) |
| --- | --- | --- |
| CCc1[nH+]c(S)cs1 | N | 220.2 |
| CCc1nc([SH2+])cs1 | S | 189.4 |

## C=CNC(N)C=C

| ion formed | atom | proton affinity (kcal/mol) |
| --- | --- | --- |
| C=CNC([NH3+])C=C | N | 221.2 |
| C=C[NH2+]C(N)C=C | N | 219.5 |

## NCc1ncccc1S

| ion formed | atom | proton affinity (kcal/mol) |
| --- | --- | --- |
| NCc1[nH+]cccc1S | N | 232.2 |
| [NH3+]Cc1ncccc1S | N | 226.5 |

## CN1CCC(C(F)F)C1

| ion formed | atom | proton affinity (kcal/mol) |
| --- | --- | --- |
| C[NH+]1CCC(C(F)F)C1 | N | 228.0 |

## Nc1ccc(C=O)[nH]1

| ion formed | atom | proton affinity (kcal/mol) |
| --- | --- | --- |
| Nc1ccc(C=[OH+])[nH]1 | O | 220.0 |
| [NH3+]c1ccc(C=O)[nH]1 | N | 198.9 |

## NC1CCNC1

| ion formed | atom | proton affinity (kcal/mol) |
| --- | --- | --- |
| NC1CC[NH2+]C1 | N | 233.1 |
| [NH3+]C1CCNC1 | N | 226.9 |

## CSCOC(=O)NCN

| ion formed | atom | proton affinity (kcal/mol) |
| --- | --- | --- |
| CSCOC(=O)NC[NH3+] | N | 222.1 |
| CSCOC(=[OH+])NCN | O | 219.2 |
| C[SH+]COC(=O)NCN | S | 200.7 |

## N#CCC(O)CC#N

| ion formed | atom | proton affinity (kcal/mol) |
| --- | --- | --- |
| N#CCC(O)CC#[NH+] | N | 186.4 |
| N#CCC([OH2+])CC#N | O | 172.3 |

## Oc1cc(F)ccn1

| ion formed | atom | proton affinity (kcal/mol) |
| --- | --- | --- |
| Oc1cc(F)cc[nH+]1 | N | 214.3 |
| [OH2+]c1cc(F)ccn1 | O | 170.9 |

## CC(=O)NC1CN1C#N

| ion formed | atom | proton affinity (kcal/mol) |
| --- | --- | --- |
| CC(=[OH+])NC1CN1C#N | O | 206.0 |

## CCc1ccc(OC)s1

| ion formed | atom | proton affinity (kcal/mol) |
| --- | --- | --- |
| CCc1ccc([OH+]C)s1 | O | 184.5 |